Computed tautomers (isolated molecules, 298.15 K, ±0.3 to 0.7 kcal/mol)

tautomer A: tautomer B, ΔH (A to B) (kcal/mol), ΔG (A to B) (kcal/mol)
N=CCCC=N: NC=CC=CN, -2.1, -1.4
N=CCC=CN: NC=CC=CN, -2.7, -1.9
CN(C)C=CC=C(O)O: CN(C)C=CCC(=O)O, -15.3, -16.6
C=C(O)c1cc2ccc(C(C)(C)C)cc2o1: CC(=O)c1cc2ccc(C(C)(C)C)cc2o1, -11.3, -11.8
C=CCN=C(O)c1cccc(S(C)(=O)=O)c1: C=CCNC(=O)c1cccc(S(C)(=O)=O)c1, -13.2, -14.0
[O-][N+](O)=COC(O)=C(O)Br: O=C(OC[N+](=O)[O-])C(O)Br, -44.2, -43.6
O=[N+]([O-])COC(O)=C(O)Br: O=C(OC[N+](=O)[O-])C(O)Br, -27.1, -27.4
O=C(Br)C(O)OC=[N+]([O-])O: O=C(OC[N+](=O)[O-])C(O)Br, -22.8, -22.6
O=C(OC=[N+]([O-])O)C(O)Br: O=C(OC[N+](=O)[O-])C(O)Br, -16.9, -16.5
CS(=O)(=O)CC=CC(O)=CS: CS(=O)(=O)CC=CC(=O)CS, -3.8, -3.6
CS(=O)(=O)CC=CC(O)C=S: CS(=O)(=O)CC=CC(=O)CS, -14.9, -14.8